## Calculated tautomeric equilibria (gas phase, 298.15 K, ±0.5 kcal/mol)

tautomer A: tautomer B, ΔH (A to B) (kcal/mol), ΔG (A to B) (kcal/mol)
NC(O)=COC(=O)c1cccc(O)c1: NC(=O)COC(=O)c1cccc(O)c1, -24.3, -24.5
NC(=O)COC(=O)C1=CC=CC(=O)C1: NC(=O)COC(=O)c1cccc(O)c1, -18.4, -17.7
N=C(O)COC(=O)c1cccc(O)c1: NC(=O)COC(=O)c1cccc(O)c1, -11.6, -12.4
N=C(O)COC(=O)C1=CC=CC(=O)C1: NC(=O)COC(=O)c1cccc(O)c1, -30.2, -30.1
C=C(O)c1ccc([N+](=O)[O-])nn1: CC(=O)c1ccc([N+](=O)[O-])nn1, -8.0, -8.9
CCN=C(O)c1cccc(C)c1: CCNC(=O)c1cccc(C)c1, -13.8, -13.8
COC(O)=CNC(O)C(N)C=N: COC(=O)CNC(=O)C(N)CN, -46.4, -47.1
COC(=O)CNC(O)C(=N)CN: COC(=O)CNC(=O)C(N)CN, -24.0, -24.6
COC(=O)CN=C(O)C(N)CN: COC(=O)CNC(=O)C(N)CN, -15.5, -15.8
COC(O)=CNC(O)C(=N)CN: COC(=O)CNC(=O)C(N)CN, -51.4, -51.3
OCCc1cnc(Cl)[nH]1: OCCc1c[nH]c(Cl)n1, -0.6, -0.2
CC(C=[N+]([O-])O)N(C)C: CC(C[N+](=O)[O-])N(C)C, -11.7, -11.7
C=C(O)c1cccc(C(O)=NCC=O)c1: CC(=O)c1cccc(C(=O)NCC=O)c1, -26.7, -27.7
C=C(O)c1cccc(C(=O)NC=CO)c1: CC(=O)c1cccc(C(=O)NCC=O)c1, -17.8, -19.1
C=C(O)c1cccc(C(=O)NCC=O)c1: CC(=O)c1cccc(C(=O)NCC=O)c1, -12.3, -12.6
C=C(O)c1cccc(C(O)=NC=CO)c1: CC(=O)c1cccc(C(=O)NCC=O)c1, -28.8, -29.9
N=C(O)C1CCN(O)C1: NC(=O)C1CCN(O)C1, -12.6, -12.8
NC(O)=C1CCN(O)C1: NC(=O)C1CCN(O)C1, -24.4, -23.5
CC(C)=C1C=CC(C(=O)O)S1: CC(C)c1ccc(C(=O)O)s1, -17.6, -16.5
Nc1ccc(-c2c[nH]cn2)cc1: Nc1ccc(-c2cnc[nH]2)cc1, 0.9, 0.7
C=CC1C(O)=NC1c1ccc(C#N)cc1: C=CC1C(=O)NC1c1ccc(C#N)cc1, -14.8, -14.9
C=CC1=C(O)NC1c1ccc(C#N)cc1: C=CC1C(=O)NC1c1ccc(C#N)cc1, -24.5, -24.7
N=C(O)c1ccc(F)cn1: NC(=O)c1ccc(F)cn1, -11.9, -12.5